Computed conformers (isolated molecules, atoms numbered as in the SMILES, hydrogens last, machine-learned potential, ±0.4 kJ/mol)

NC(=O)c1nnc(N(/C=N/O)C[C@@]23CCC[C@@H]2CCOC3)o1

{"conformer": "1", "shape": "H23-N1-C2-O3 -179°; N1-C2-C4-N5 -1°; N6-C7-N8-C9 12°; C7-N8-C9-N10 175°; C9-N10-O11-H26 -180°; C12 on C13 equatorial; C14 on C13 axial; C16 on C17 equatorial", "delta_e_kj_per_mol": 0.0}
{"conformer": "2", "shape": "H23-N1-C2-O3 -2°; N1-C2-C4-N5 -3°; N6-C7-N8-C9 6°; C7-N8-C9-N10 174°; C9-N10-O11-H26 -179°; C12 on C13 axial; C14 on C13 equatorial; C16 on C17 axial", "delta_e_kj_per_mol": 1.7}
{"conformer": "3", "shape": "H23-N1-C2-O3 180°; N1-C2-C4-N5 0°; N6-C7-N8-C9 -166°; C7-N8-C9-N10 171°; C9-N10-O11-H26 -179°", "delta_e_kj_per_mol": 10.8}
{"conformer": "4", "shape": "H23-N1-C2-O3 0°; N1-C2-C4-N5 -2°; N6-C7-N8-C9 15°; C7-N8-C9-N10 175°; C9-N10-O11-H26 -179°", "delta_e_kj_per_mol": 11.8}
{"conformer": "5", "shape": "H23-N1-C2-O3 -179°; N1-C2-C4-N5 -1°; N6-C7-N8-C9 -163°; C7-N8-C9-N10 166°; C9-N10-O11-H26 -180°", "delta_e_kj_per_mol": 17.8}

NC(=O)c1nnc(N(/C=N\O)C[C@@]23CCC[C@@H]2CCOC3)o1

{"conformer": "1", "shape": "H23-N1-C2-O3 -2°; N1-C2-C4-N5 -3°; N6-C7-N8-C9 -169°; C7-N8-C9-N10 50°; C9-N10-O11-H26 -176°; C12 on C13 axial; C14 on C13 equatorial; C16 on C17 axial", "delta_e_kj_per_mol": 0.0}
{"conformer": "2", "shape": "H23-N1-C2-O3 1°; N1-C2-C4-N5 2°; N6-C7-N8-C9 175°; C7-N8-C9-N10 153°; C9-N10-O11-H26 -178°; C12 on C13 axial; C14 on C13 equatorial; C16 on C17 axial", "delta_e_kj_per_mol": 0.9}
{"conformer": "3", "shape": "H23-N1-C2-O3 0°; N1-C2-C4-N5 2°; N6-C7-N8-C9 176°; C7-N8-C9-N10 149°; C9-N10-O11-H26 -176°; C12 on C13 axial; C14 on C13 equatorial; C16 on C17 axial", "delta_e_kj_per_mol": 1.1}
{"conformer": "4", "shape": "H23-N1-C2-O3 -3°; N1-C2-C4-N5 -4°; N6-C7-N8-C9 1°; C7-N8-C9-N10 159°; C9-N10-O11-H26 -179°", "delta_e_kj_per_mol": 10.4}
{"conformer": "5", "shape": "H23-N1-C2-O3 169°; N1-C2-C4-N5 160°; N6-C7-N8-C9 -4°; C7-N8-C9-N10 162°; C9-N10-O11-H26 -177°; hydrogen bond N1-H···O20 2.04 Å", "delta_e_kj_per_mol": 13.0}